# Bonds broken and formed, calculated (isolated molecules, 298.15 K, bond dissociation enthalpies in kcal/mol, machine-learned potential, ±0.5 kcal/mol)

C=Cc1cc(C=O)on1 + hydrogen fluoride, F → C=CF + O=Cc1ccno1; broken C-C in C=Cc1cc(C=O)on1 122.6, F-H in hydrogen fluoride, F 136.3; formed C-F in C=CF 124.1, C-H in O=Cc1ccno1 117.8; ΔH 258.9 - 241.9 = 17.0 kcal/mol